Bond strengths of N=CC=CCF, computed (isolated molecules, 298.15 K, machine-learned potential, ±0.4 kcal/mol)

bond  radicals formed     bond dissociation enthalpy (kcal/mol)
C-C   [CH]=N + [CH]=CCF   103.8
C-C   [CH]=CC=N + [CH2]F  102.7
C-F   [CH2]C=CC=N + [F]   93.1
N-H   [N]=CC=CCF + [H]    91.2
C-H   N=[C]C=CCF + [H]    96.7
C-H   N=C[C]=CCF + [H]    106.8
C-H   N=CC=[C]CF + [H]    110.7
C-H   N=CC=C[CH]F + [H]   80.7